Computed reaction energies (isolated molecules, 298.15 K, ±3 kJ/mol):

reaction: type | ΔH (kJ/mol) | Gibbs energy of reaction (kJ/mol) | log10 K
- SC1CC(C2CC2)CO1 + chlorine, ClCl = SC1CC(C2CC2Cl)CO1 + hydrogen chloride, Cl: chlorination of a saturated carbon | -116 | -115 | 20.2
- SC1CC(C2CC2)CO1 + hydrogen, [H][H] = CCCC1COC(S)C1: opening of the three-membered ring with hydrogen | -150 | -118 | 20.6
- SC1CC(C2CC2)CO1 + hydrogen, [H][H] = CC(C)C1COC(S)C1: opening of the three-membered ring with hydrogen | -158 | -123 | 21.6
- SC1CC(C2CC2)CO1 + chlorine, ClCl = SC1CC(Cl)(C2CC2)CO1 + hydrogen chloride, Cl: chlorination of a saturated carbon | -130 | -125 | 22.0
- SC1CC(Cc2ccccc2)CO1 + chlorine, ClCl = SC1CC(Cc2ccccc2Cl)CO1 + hydrogen chloride, Cl: chlorination of the aromatic ring | -124 | -121 | 21.2
- SC1CC(Cc2ccccc2)CO1 + nitric acid, O[N+](=O)[O-] = O=[N+]([O-])c1ccc(CC2COC(S)C2)cc1 + water, O: nitration of the aromatic ring with nitric acid | -129 | -122 | 21.4
- SC1CC(Cc2ccccc2)CO1 + chlorine, ClCl = SC1CC(C(Cl)c2ccccc2)CO1 + hydrogen chloride, Cl: chlorination of a saturated carbon | -125 | -123 | 21.6
- SC1CC(Cc2ccccc2)CO1 + chlorine, ClCl = SC1(Cl)CC(Cc2ccccc2)CO1 + hydrogen chloride, Cl: chlorination of a saturated carbon | -128 | -126 | 22.0